## Effects of one substituent (computed, isolated molecules, 298.15 K, ±0.02 eV)

### Bond dissociation enthalpy

substituent,molecule,product,bond dissociation enthalpy (eV)
methoxycarbonyl,CCc1ccc2cccc(C(=O)OC)c2c1,CCc1ccc2[c]ccc(C(=O)OC)c2c1 + [H],4.896
acetyl,CCc1ccc2cccc(C(C)=O)c2c1,CCc1ccc2[c]ccc(C(C)=O)c2c1 + [H],4.896
H,CCc1ccc2ccccc2c1,CCc1ccc2[c]cccc2c1 + [H],4.899
carbamoyl,CCc1ccc2cccc(C(N)=O)c2c1,CCc1ccc2[c]ccc(C(N)=O)c2c1 + [H],4.901
methylsulfonyl,CCc1ccc2cccc(S(C)(=O)=O)c2c1,CCc1ccc2[c]ccc(S(C)(=O)=O)c2c1 + [H],4.904
phenyl,CCc1ccc2cccc(-c3ccccc3)c2c1,CCc1ccc2[c]ccc(-c3ccccc3)c2c1 + [H],4.905
cyclopropyl,CCc1ccc2cccc(C3CC3)c2c1,CCc1ccc2[c]ccc(C3CC3)c2c1 + [H],4.905
ethyl,CCc1ccc2cccc(CC)c2c1,CCc1ccc2[c]ccc(CC)c2c1 + [H],4.906
tert-butyl,CCc1ccc2cccc(C(C)(C)C)c2c1,CCc1ccc2[c]ccc(C(C)(C)C)c2c1 + [H],4.907
vinyl,C=Cc1cccc2ccc(CC)cc12,C=Cc1cc[c]c2ccc(CC)cc12 + [H],4.907
isopropyl,CCc1ccc2cccc(C(C)C)c2c1,CCc1ccc2[c]ccc(C(C)C)c2c1 + [H],4.907
methyl,CCc1ccc2cccc(C)c2c1,CCc1ccc2[c]ccc(C)c2c1 + [H],4.907
ethynyl,C#Cc1cccc2ccc(CC)cc12,C#Cc1cc[c]c2ccc(CC)cc12 + [H],4.908
mercapto,CCc1ccc2cccc(S)c2c1,CCc1ccc2[c]ccc(S)c2c1 + [H],4.911
nitro,CCc1ccc2cccc([N+](=O)[O-])c2c1,CCc1ccc2[c]ccc([N+](=O)[O-])c2c1 + [H],4.921
chloro,CCc1ccc2cccc(Cl)c2c1,CCc1ccc2[c]ccc(Cl)c2c1 + [H],4.926
acetamido,CCc1ccc2cccc(NC(C)=O)c2c1,CCc1ccc2[c]ccc(NC(C)=O)c2c1 + [H],4.928
methoxy,CCc1ccc2cccc(OC)c2c1,CCc1ccc2[c]ccc(OC)c2c1 + [H],4.937
amino,CCc1ccc2cccc(N)c2c1,CCc1ccc2[c]ccc(N)c2c1 + [H],4.937
fluoro,CCc1ccc2cccc(F)c2c1,CCc1ccc2[c]ccc(F)c2c1 + [H],4.939

substituent,molecule,product,bond dissociation enthalpy (eV)
fluoro,O=C(OCF)OC[N+](=O)[O-],O=[C]OC[N+](=O)[O-] + [O]CF,4.319
chloro,O=C(OCCl)OC[N+](=O)[O-],O=[C]OC[N+](=O)[O-] + [O]CCl,4.388
methoxymethyl,COCCOC(=O)OC[N+](=O)[O-],COCC[O] + O=[C]OC[N+](=O)[O-],4.577
H,COC(=O)OC[N+](=O)[O-],C[O] + O=[C]OC[N+](=O)[O-],4.593
2-hydroxyethyl,O=C(OCCCO)OC[N+](=O)[O-],O=[C]OC[N+](=O)[O-] + [O]CCCO,4.594
4-methoxyphenyl,COc1ccc(COC(=O)OC[N+](=O)[O-])cc1,COc1ccc(C[O])cc1 + O=[C]OC[N+](=O)[O-],4.620

### Deprotonation enthalpy

substituent,molecule,product,deprotonation enthalpy (eV)
trifluoromethyl,NC(C(=O)NCS)C(F)(F)F,[NH-]C(C(=O)NCS)C(F)(F)F,15.707
acetamido,CC(=O)NC(N)C(=O)NCS,CC(=O)NC([NH-])C(=O)NCS,15.893
methoxy,COC(N)C(=O)NCS,COC([NH-])C(=O)NCS,15.949
methoxycarbonyl,COC(=O)C(N)C(=O)NCS,COC(=O)C([NH-])C(=O)NCS,15.992
hydroxy,NC(O)C(=O)NCS,[NH-]C(O)C(=O)NCS,16.126
vinyl,C=CC(N)C(=O)NCS,C=CC([NH-])C(=O)NCS,16.153
dimethylamino,CN(C)C(N)C(=O)NCS,CN(C)C([NH-])C(=O)NCS,16.242
amino,NC(N)C(=O)NCS,[NH-]C(N)C(=O)NCS,16.268